Bond dissociation enthalpies (computed, gas phase, 298.15 K, some bonds left out, ±0.02 eV):

C=CCC(C)O[N+](=O)[O-]

bond: radicals formed; bond dissociation enthalpy (eV)
- C-H: [CH]=CCC(C)O[N+](=O)[O-] + hydrogen atom, [H]; 4.829
- C-H: C=[C]CC(C)O[N+](=O)[O-] + hydrogen atom, [H]; 4.696
- C-H: [CH2]C(CC=C)O[N+](=O)[O-] + hydrogen atom, [H]; 4.461
- C-C: vinyl radical, [CH]=C + [CH2]C(C)O[N+](=O)[O-]; 4.388
- C-H: C=C[CH]C(C)O[N+](=O)[O-] + hydrogen atom, [H]; 3.758
- C-O: C=CC[CH]C + [O][N+](=O)[O-]; 3.672
- N-O: C=CCC(C)[O] + O=[N+][O-]; 1.849

C=CCCCO[N+](=O)[O-]

- C-H: [CH]=CCCCO[N+](=O)[O-] + hydrogen atom, [H]; 4.831
- C-H: C=[C]CCCO[N+](=O)[O-] + hydrogen atom, [H]; 4.677
- C-C: vinyl radical, [CH]=C + [CH2]CCO[N+](=O)[O-]; 4.384
- C-H: C=CC[CH]CO[N+](=O)[O-] + hydrogen atom, [H]; 4.336
- C-C: [CH2]CC=C + [CH2]O[N+](=O)[O-]; 3.949
- C-H: C=C[CH]CCO[N+](=O)[O-] + hydrogen atom, [H]; 3.743
- C-O: [CH2]CCC=C + [O][N+](=O)[O-]; 3.646
- C-C: allyl radical, [CH2]C=C + [CH2]CO[N+](=O)[O-]; 3.304
- N-O: C=CCCC[O] + O=[N+][O-]; 1.814